Computed conformers of OC[C@@H]1CCC[C@@H]2CNC[C@@H]12 (gas phase, atoms numbered as in the SMILES, hydrogens last, from a machine-learned potential, ±0.4 kJ/mol):

conformer: shape | ΔE (kJ/mol)
- 1: H12-O1-C2-C3 -178°; O1-C2-C3-C4 64°; C2 on C3 equatorial; C8 on C7 equatorial; C10 on C11 equatorial | 0.0
- 2: H12-O1-C2-C3 179°; O1-C2-C3-C4 -62°; C2 on C3 equatorial; C8 on C7 equatorial; C10 on C11 equatorial | 0.2
- 3: H12-O1-C2-C3 66°; O1-C2-C3-C4 -62°; C2 on C3 equatorial; C8 on C7 equatorial; C10 on C11 equatorial | 0.6
- 4: H12-O1-C2-C3 62°; O1-C2-C3-C4 176° | 22.2
- 5: H12-O1-C2-C3 179°; O1-C2-C3-C4 179° | 22.6